Distorted molecules, calculated positions (Å) and forces (kcal/mol/Å, ±0.2). Atoms in the order of the SMILES, hydrogens last

## CO/C(CCF)=N/CO

Energy above the relaxed shape: 5.7 kcal/mol

C1: at (0.444, -0.458, 2.624); force (-3.6, 4.6, -47.0)
O2: at (0.296, -1.083, 1.265); force (0.4, 20.3, 41.4)
C3: at (-0.120, -0.219, 0.320); force (9.9, -39.1, -17.1)
C4: at (-0.162, -0.947, -0.992); force (16.3, -7.0, -5.4)
C5: at (1.264, -1.216, -1.505); force (-20.0, 27.4, -27.8)
F6: at (1.925, -0.015, -1.837); force (-9.5, -5.4, 7.6)
N7: at (-0.357, 0.979, 0.550); force (-2.6, 43.1, 11.1)
C8: at (-0.735, 1.869, -0.549); force (-28.4, -43.2, 10.6)
O9: at (-2.086, 1.584, -0.952); force (29.4, 2.2, -24.2)
H10: at (0.757, -1.265, 3.245); force (6.0, -8.9, 8.7)
H11: at (-0.525, -0.060, 2.915); force (2.8, 0.1, 1.7)
H12: at (1.179, 0.361, 2.542); force (-8.4, -11.1, 4.4)
H13: at (-0.740, -0.374, -1.710); force (0.9, -2.8, -3.4)
H14: at (-0.627, -1.936, -0.856); force (1.1, 9.3, 0.6)
H15: at (1.236, -1.777, -2.427); force (-3.5, -6.0, -4.9)
H16: at (1.877, -1.715, -0.814); force (14.1, -14.1, 25.6)
H17: at (-0.131, 1.711, -1.419); force (8.3, 1.1, -10.7)
H18: at (-0.656, 2.859, -0.188); force (3.4, 24.4, 5.5)
H19: at (-2.637, 1.755, -0.214); force (-16.6, 5.1, 23.4)

## CS/C=C\C=C/c1ccco1

Energy above the relaxed shape: 40.6 kcal/mol

C1: at (2.317, -4.010, 1.346); force (19.6, -56.7, -108.6)
S2: at (2.343, -2.637, 0.113); force (-51.7, -0.6, 32.4)
C3: at (0.620, -2.063, 0.509); force (41.1, -2.8, -7.7)
C4: at (0.181, -0.827, 0.313); force (-7.3, 60.4, -26.7)
C5: at (0.986, 0.342, -0.278); force (11.8, -154.1, 54.4)
C6: at (0.559, 1.481, -0.644); force (2.8, 139.1, -59.8)
C7: at (-0.773, 2.088, -0.693); force (48.1, -44.1, 16.6)
C8: at (-1.236, 3.309, -1.039); force (178.6, 46.0, -48.3)
C9: at (-2.539, 3.364, -0.899); force (-82.6, 5.2, 16.4)
C10: at (-2.855, 2.178, -0.402); force (-104.5, -103.2, 50.3)
O11: at (-1.782, 1.298, -0.251); force (-39.8, 55.1, -14.8)
H12: at (3.296, -4.571, 1.049); force (-42.0, 16.6, 22.6)
H13: at (1.422, -4.680, 1.139); force (28.3, 17.3, 1.1)
H14: at (2.279, -3.742, 2.320); force (5.9, 28.1, 66.6)
H15: at (-0.057, -2.766, 0.959); force (3.2, -12.7, -1.0)
H16: at (-0.881, -0.591, 0.483); force (14.6, -9.0, 4.2)
H17: at (2.027, 0.040, -0.374); force (0.3, 12.6, -2.3)
H18: at (1.377, 2.166, -1.072); force (-32.7, -19.0, 15.1)
H19: at (-0.504, 4.090, -1.433); force (-31.0, -25.0, 14.4)
H20: at (-3.175, 4.179, -1.050); force (-19.8, 18.2, -5.3)
H21: at (-3.885, 1.701, -0.066); force (57.0, 28.5, -19.8)